## Enthalpies of homolysis, calculated (isolated molecules, 298.15 K, from a machine-learned potential, ±2 kJ/mol)

### c1ccc(CCCc2cccc(C3CC3)c2)cc1

bond: radicals formed, enthalpy of homolysis (kJ/mol)
C-H: [c]1ccc(CCCc2ccccc2)cc1C1CC1 + hydrogen atom ([H]), 472
C-H: [c]1ccccc1CCCc1cccc(C2CC2)c1 + hydrogen atom ([H]), 471
C-H: [c]1ccc(CCCc2cccc(C3CC3)c2)cc1 + hydrogen atom ([H]), 471
C-H: [c]1ccc(C2CC2)cc1CCCc1ccccc1 + hydrogen atom ([H]), 470
C-H: [c]1cccc(CCCc2cccc(C3CC3)c2)c1 + hydrogen atom ([H]), 470
C-C: [c]1cccc(CCCc2ccccc2)c1 + [CH]1CC1, 469
C-H: [c]1c(CCCc2ccccc2)cccc1C1CC1 + hydrogen atom ([H]), 466
C-H: [c]1cc(CCCc2ccccc2)cc(C2CC2)c1 + hydrogen atom ([H]), 465
C-H: [CH]1CC1c1cccc(CCCc2ccccc2)c1 + hydrogen atom ([H]), 448
C-C: phenyl radical ([c]1ccccc1) + [CH2]CCc1cccc(C2CC2)c1, 432
C-C: [CH2]CCc1ccccc1 + [c]1cccc(C2CC2)c1, 431
C-H: [CH](Cc1ccccc1)Cc1cccc(C2CC2)c1 + hydrogen atom ([H]), 412
C-H: c1ccc(CCCc2cccc([C]3CC3)c2)cc1 + hydrogen atom ([H]), 406
C-H: [CH](CCc1ccccc1)c1cccc(C2CC2)c1 + hydrogen atom ([H]), 373
C-H: [CH](CCc1cccc(C2CC2)c1)c1ccccc1 + hydrogen atom ([H]), 369
C-C: [CH2]Cc1ccccc1 + [CH2]c1cccc(C2CC2)c1, 327
C-C: benzyl radical ([CH2]c1ccccc1) + [CH2]Cc1cccc(C2CC2)c1, 327

### CN(CN)C(=O)CC(=O)O

O-H: CN(CN)C(=O)CC([O])=O + hydrogen atom ([H]), 469
C-O: CN(CN)C(=O)C[C]=O + hydroxyl radical ([OH]), 462
N-H: CN(C[NH])C(=O)CC(=O)O + hydrogen atom ([H]), 426
C-H: [CH2]N(CN)C(=O)CC(=O)O + hydrogen atom ([H]), 393
C-N: C[N]CN + O=[C]CC(=O)O, 393
C-H: CN(CN)C(=O)[CH]C(=O)O + hydrogen atom ([H]), 388
C-N: methyl radical ([CH3]) + NC[N]C(=O)CC(=O)O, 382
C-H: CN([CH]N)C(=O)CC(=O)O + hydrogen atom ([H]), 382
C-C: [CH2]C(=O)N(C)CN + O=[C]O, 376
C-N: C[N]C(=O)CC(=O)O + [CH2]N, 363
C-C: CN([C]=O)CN + [CH2]C(=O)O, 343
C-N: [CH2]N(C)C(=O)CC(=O)O + amino radical ([NH2]), 340

### O=c1cc(Oc2ccccc2)cc[nH]1

C-H: O=c1cc(Oc2ccccc2)[c]c[nH]1 + hydrogen atom ([H]), 496
C-H: O=c1[c]c(Oc2ccccc2)cc[nH]1 + hydrogen atom ([H]), 491
C-H: O=c1cc(Oc2[c]cccc2)cc[nH]1 + hydrogen atom ([H]), 480
C-H: O=c1cc(Oc2ccccc2)c[c][nH]1 + hydrogen atom ([H]), 476
C-H: O=c1cc(Oc2cc[c]cc2)cc[nH]1 + hydrogen atom ([H]), 475
C-H: O=c1cc(Oc2c[c]ccc2)cc[nH]1 + hydrogen atom ([H]), 473
N-H: O=C1C=C(Oc2ccccc2)C=C[N]1 + hydrogen atom ([H]), 410
C-O: [O]c1cc[nH]c(=O)c1 + phenyl radical ([c]1ccccc1), 354
C-O: O=c1c[c]cc[nH]1 + phenoxy radical ([O]c1ccccc1), 343

### CC(C)CC(=O)OC(=O)COC(F)(F)F

C-F: CC(C)CC(=O)OC(=O)CO[C](F)F + fluorine atom ([F]), 536
C-O: CC(C)CC(=O)OC(=O)C[O] + F[C](F)F, 430
C-H: [CH2]C(C)CC(=O)OC(=O)COC(F)(F)F + hydrogen atom ([H]), 429
C-H: C[C](C)CC(=O)OC(=O)COC(F)(F)F + hydrogen atom ([H]), 404
C-H: CC(C)[CH]C(=O)OC(=O)COC(F)(F)F + hydrogen atom ([H]), 391
C-C: [CH2]C(C)C + O=[C]OC(=O)COC(F)(F)F, 389
C-O: CC(C)C[C]=O + [O]C(=O)COC(F)(F)F, 388
C-H: CC(C)CC(=O)OC(=O)[CH]OC(F)(F)F + hydrogen atom ([H]), 383
C-O: CC(C)CC([O])=O + O=[C]COC(F)(F)F, 377
C-O: [CH2]C(=O)OC(=O)CC(C)C + [O]C(F)(F)F, 377
C-C: methyl radical ([CH3]) + C[CH]CC(=O)OC(=O)COC(F)(F)F, 369
C-C: CC(C)CC(=O)O[C]=O + [CH2]OC(F)(F)F, 360
C-C: isopropyl radical (C[CH]C) + [CH2]C(=O)OC(=O)COC(F)(F)F, 355